Computed geometry (isolated molecules, Å, at the energy minimum)

CC(=O)N(CS[C@H]1C[C@H]2SCNC[C@H]2CS1)c1ccccc1N, C16H23N3OS3:

Rotational constants (GHz): 0.494, 0.107, 0.104

46
C16H23N3OS3
C -1.8381 -2.5704 -0.9480
C -1.4102 -1.1623 -1.2631
O -0.4172 -0.9104 -1.9300
N -2.1995 -0.1600 -0.7482
C -1.8988 1.2134 -1.0871
S -1.0533 2.1517 0.2197
C 0.5310 1.2742 0.1943
C 1.4697 1.7525 -0.8987
C 2.7204 0.8624 -1.0098
S 4.0441 1.9457 -1.6304
C 5.4346 0.7783 -1.4715
N 5.5974 0.2284 -0.1519
C 4.4362 -0.5437 0.2628
C 3.0883 0.1894 0.3205
C 2.9824 1.1832 1.4688
S 1.2344 1.5424 1.8497
C -3.3394 -0.4259 0.0699
C -4.6100 -0.3712 -0.4961
C -5.7410 -0.6307 0.2636
C -5.5878 -0.9521 1.6096
C -4.3273 -0.9995 2.1833
C -3.1804 -0.7271 1.4298
N -1.9112 -0.8362 1.9913
H -1.1561 -3.2467 -1.4514
H -1.8015 -2.7373 0.1282
H -2.8588 -2.7512 -1.2801
H -2.8260 1.7552 -1.2648
H -1.2907 1.2132 -1.9872
H 0.3117 0.2163 0.0598
H 1.7517 2.7833 -0.6713
H 0.9478 1.7535 -1.8557
H 2.5400 0.0812 -1.7508
H 5.2882 -0.0427 -2.1743
H 6.3226 1.3330 -1.7657
H 5.7855 0.9724 0.5084
H 4.6444 -0.9794 1.2408
H 4.3393 -1.3733 -0.4431
H 2.3448 -0.5959 0.4963
H 3.4032 0.7729 2.3866
H 3.5018 2.1108 1.2293
H -4.6944 -0.1328 -1.5487
H -6.7221 -0.5880 -0.1853
H -6.4559 -1.1603 2.2190
H -4.2182 -1.2429 3.2323
H -1.2588 -0.1435 1.6503
H -1.9231 -0.8298 2.9989

CC(=O)N(CS[C@H]1C[C@H]2SCNC[C@@H]2CS1)c1ccccc1N, C16H23N3OS3:

Rotational constants (GHz): 0.499, 0.093, 0.089

46
C16H23N3OS3
C -0.1799 1.4535 -3.4986
C 0.1118 0.3812 -2.4835
O 1.1390 0.3643 -1.8230
N -0.8455 -0.5929 -2.3353
C -0.6096 -1.6756 -1.4051
S -1.1606 -1.3683 0.3074
C 0.3912 -0.7853 1.0340
C 0.1141 -0.0526 2.3367
C 1.3945 0.5438 2.9192
S 0.9251 1.4789 4.4043
C 2.6095 2.0134 4.8625
N 3.5595 0.9455 5.0221
C 3.7359 0.1678 3.8046
C 2.4736 -0.4927 3.2363
C 2.8576 -1.2823 1.9882
S 1.4723 -2.2135 1.2983
C -2.1034 -0.5336 -3.0083
C -2.3241 -1.3375 -4.1227
C -3.5343 -1.2991 -4.7998
C -4.5306 -0.4369 -4.3496
C -4.3228 0.3608 -3.2354
C -3.1110 0.3202 -2.5373
N -2.8750 1.1586 -1.4533
H -0.4283 1.0238 -4.4672
H -1.0300 2.0497 -3.1677
H 0.6995 2.0826 -3.5809
H -1.1614 -2.5462 -1.7494
H 0.4543 -1.8990 -1.3673
H 0.8654 -0.1247 0.3078
H -0.5953 0.7579 2.1494
H -0.3385 -0.7368 3.0583
H 1.8034 1.2595 2.1957
H 2.5043 2.5686 5.7916
H 2.9736 2.6922 4.0904
H 3.2612 0.3390 5.7760
H 4.4851 -0.6009 3.9989
H 4.1550 0.8366 3.0460
H 2.0677 -1.1873 3.9786
H 3.6269 -2.0182 2.2257
H 3.2579 -0.6175 1.2185
H -1.5236 -1.9857 -4.4542
H -3.6958 -1.9235 -5.6657
H -5.4787 -0.3886 -4.8662
H -5.1059 1.0230 -2.8889
H -2.2682 0.7528 -0.7523
H -3.7161 1.5252 -1.0387